Bond strengths of C=CCC(C)(O)O, computed (isolated molecules, 298.15 K, ±1.8 kJ/mol):

bond: radicals formed; bond dissociation enthalpy (kJ/mol)
C-C: allyl radical ([CH2]C=C) + C[C](O)O; 315.4
C-H: C=C[CH]C(C)(O)O + hydrogen atom ([H]); 373.1
C-C: C=CC[C](O)O + methyl radical ([CH3]); 374.3
C-O: C=CC[C](C)O + hydroxyl radical ([OH]); 419.5
C-C: vinyl radical ([CH]=C) + [CH2]C(C)(O)O; 431.9
C-H: [CH2]C(O)(O)CC=C + hydrogen atom ([H]); 432.5
O-H: C=CCC(C)([O])O + hydrogen atom ([H]); 450.5
C-H: C=[C]CC(C)(O)O + hydrogen atom ([H]); 455.5
C-H: [CH]=CCC(C)(O)O + hydrogen atom ([H]); 465.2